A distorted molecule: computed positions (Å) and forces (eV/Å, ±0.009); atoms in the order of the SMILES, hydrogens last

## C#Cc1cccc(/C=C/C=O)c1

Energy above the relaxed shape: 1.19 eV

atom  x (Å)  y (Å)  z (Å)  Fx (eV/Å)  Fy (eV/Å)  Fz (eV/Å)
C1    -0.58  4.14   -1.70  -0.39      3.84       -2.97
C2    -0.49  3.16   -1.09  0.32       -2.53      2.13
C3    -0.36  2.06   -0.24  -0.44      -1.66      3.59
C4    -0.64  2.15   1.23   -0.02      1.42       -2.88
C5    -0.58  1.02   2.02   0.65       -1.45      -1.91
C6    -0.21  -0.23  1.47   0.02       5.33       -4.65
C7    0.10   -0.30  0.02   -1.44      -0.64      5.74
C8    0.39   -1.58  -0.49  0.65       -0.81      -0.76
C9    0.57   -2.75  0.11   0.46       -1.33      -2.32
C10   0.95   -3.98  -0.69  -0.55      0.28       2.04
O11   1.12   -5.08  -0.17  -0.09      1.24       -0.86
C12   -0.03  0.79   -0.76  -0.34      2.30       0.52
H13   -0.66  4.96   -2.39  0.01       -0.10      0.30
H14   -0.96  3.12   1.67   0.42       -0.96      -0.66
H15   -0.85  1.11   3.02   -0.26      0.00       1.58
H16   -0.12  -1.00  2.07   0.36       -3.90      2.63
H17   0.53   -1.55  -1.53  0.36       -0.30      -1.77
H18   0.39   -2.89  1.11   -0.18      -0.42      2.46
H19   1.02   -3.79  -1.75  0.21       -0.26      -0.58
H20   0.15   0.70   -1.78  0.25       -0.05      -1.63